**Enthalpies of isomers of C11H10F2N6O4S (calculated, gas phase, 298.15 K, from a machine-learned potential, ±0.3 kcal/mol)**

| isomer | ΔH relative to the lowest isomer listed (kcal/mol) |
| --- | --- |
| C#CN(O)[C@@]1(N(C(=O)c2cncnn2)C(F)F)CC[C@H]([N+](=O)[O-])S1 | 0.0 |
| C#CN(O)[C@@]1(N(C(=O)c2cncnn2)C(F)F)CC[C@@H]([N+](=O)[O-])S1 | 1.1 |